Electron affinities of radicals (calculated, isolated molecules, 298.15 K, from a machine-learned potential, ±0.7 kcal/mol)

radical,anion,electron affinity (kcal/mol)
O=S(=O)([N]Cc1ccccc1)c1cccc(Cl)c1,O=S(=O)([N-]Cc1ccccc1)c1cccc(Cl)c1,80.1
O=S(=O)([N]Cc1ccccc1)c1cccc(F)c1,O=S(=O)([N-]Cc1ccccc1)c1cccc(F)c1,79.6